Electron affinities of radicals, computed (gas phase, 298.15 K, ±2 kJ/mol):

radical,anion,electron affinity (kJ/mol)
O=C([N]c1ccoc1)Nc1cc2ccccc2cn1,O=C([N-]c1ccoc1)Nc1cc2ccccc2cn1,260
O=C([N]c1cc2ccccc2cn1)Nc1ccoc1,O=C([N-]c1cc2ccccc2cn1)Nc1ccoc1,286
COC(=O)[CH]BCc1ccccc1,COC(=O)[CH-]BCc1ccccc1,288
[C]#Cc1ccc(OC(C)=O)cc1,[C-]#Cc1ccc(OC(C)=O)cc1,317
C#Cc1ccc(OC([CH2])=O)cc1,C#Cc1ccc(OC([CH2-])=O)cc1,228
[CH2]C(=O)OC(C)CCBr,[CH2-]C(=O)OC(C)CCBr,192
C=C[C](C=O)OC(C)=N,C=C[C-](C=O)OC(C)=N,195
CC(C)CC(C)[S],CC(C)CC(C)[S-],209
C=CS(=O)(=O)[CH]CC,C=CS(=O)(=O)[CH-]CC,204